Computed conformers of CN(/C=C\c1ccco1)CC1CC1 (gas phase, atoms numbered as in the SMILES, hydrogens last, machine-learned potential, ±0.4 kJ/mol)

conformer,shape,relative energy (kJ/mol)
1,C1-N2-C3-C4 -167°; C3-C4-C5-C6 10°; C1-N2-C10-C11 67°; N2-C10-C11-C12 -94°,0.0
2,C1-N2-C3-C4 6°; C3-C4-C5-C6 -143°; C1-N2-C10-C11 -74°; N2-C10-C11-C12 87°,1.8
3,C1-N2-C3-C4 167°; C3-C4-C5-C6 -15°; C1-N2-C10-C11 63°; N2-C10-C11-C12 -161°,2.3
4,C1-N2-C3-C4 10°; C3-C4-C5-C6 47°; C1-N2-C10-C11 -75°; N2-C10-C11-C12 156°,2.4
5,C1-N2-C3-C4 178°; C3-C4-C5-C6 -150°; C1-N2-C10-C11 -68°; N2-C10-C11-C12 -85°,6.0